Computed conformers of CC(=O)N[C@H]1CCC[C@@H](S[C@]23CCS[C@@H]2CCS3)C1 (gas phase, atoms numbered as in the SMILES, hydrogens last, from a machine-learned potential, ±0.4 kJ/mol)

conformer	shape	energy above the lowest (kJ/mol)
1	C1-C2-N4-C5 178°; C2-N4-C5-C6 161°; C8-C9-S10-C11 -124°; C9-S10-C11-C12 -72°; N4 on C5 equatorial; S10 on C9 equatorial	0.00
2	C1-C2-N4-C5 178°; C2-N4-C5-C6 158°; C8-C9-S10-C11 -175°; C9-S10-C11-C12 -95°; N4 on C5 equatorial; S10 on C9 equatorial	1.59
3	C1-C2-N4-C5 -178°; C2-N4-C5-C6 -64°; C8-C9-S10-C11 179°; C9-S10-C11-C12 -95°; N4 on C5 equatorial; S10 on C9 equatorial	6.80
4	C1-C2-N4-C5 -13°; C2-N4-C5-C6 154°; C8-C9-S10-C11 180°; C9-S10-C11-C12 -97°; N4 on C5 equatorial; S10 on C9 equatorial	9.29
5	C1-C2-N4-C5 -178°; C2-N4-C5-C6 -64°; C8-C9-S10-C11 91°; C9-S10-C11-C12 -59°; N4 on C5 equatorial; S10 on C9 equatorial	23.84